# Conformers (computed, gas phase, atoms numbered as in the SMILES, hydrogens last, from a machine-learned potential, ±0.4 kJ/mol)

## CC(=O)C[Si](C)(C)[C@H]1CCC[C@H]2CC[C@H](NO)[C@@]21CN

conformer	shape	ΔE (kJ/mol)
1	C1-C2-C4-Si5 86°; C2-C4-Si5-C6 -93°; C4-Si5-C8-C9 -49°; C14-C15-N16-O17 75°; C15-N16-O17-H46 -128°; Si5 on C8 equatorial; C13 on C12 equatorial; C15 on C18 equatorial; C19 on C18 axial; hydrogen bond N20-H···O3 2.20 Å	0.00
2	C1-C2-C4-Si5 86°; C2-C4-Si5-C6 155°; C4-Si5-C8-C9 -49°; C14-C15-N16-O17 -65°; C15-N16-O17-H46 127°; Si5 on C8 equatorial; C13 on C12 equatorial; C15 on C18 equatorial; C19 on C18 axial; hydrogen bond N20-H···O3 2.17 Å	7.22
3	C1-C2-C4-Si5 -88°; C2-C4-Si5-C6 112°; C4-Si5-C8-C9 -148°; C14-C15-N16-O17 -174°; C15-N16-O17-H46 -106°; Si5 on C8 equatorial; C13 on C12 equatorial; C15 on C18 equatorial; C19 on C18 axial; hydrogen bond O17-H···O3 1.98 Å	14.15
4	C1-C2-C4-Si5 -98°; C2-C4-Si5-C6 -82°; C4-Si5-C8-C9 -169°; C14-C15-N16-O17 175°; C15-N16-O17-H46 -122°; Si5 on C8 equatorial; C13 on C12 equatorial; C15 on C18 equatorial; C19 on C18 axial	16.93

## N[C@H](C(=O)O)C(=O)NCCl

conformer	shape	ΔE (kJ/mol)
1	H11-N1-C2-C3 -115°; N1-C2-C3-O4 177°; C2-C3-O5-H14 -1°; N1-C2-C6-O7 -10°; C2-C6-N8-C9 -174°; hydrogen bond N1-H···O7 2.09 Å; hydrogen bond O5-H···N1 1.87 Å; hydrogen bond N8-H···O4 2.02 Å	0.00
2	H11-N1-C2-C3 -3°; N1-C2-C3-O4 12°; C2-C3-O5-H14 12°; N1-C2-C6-O7 180°; C2-C6-N8-C9 -175°; hydrogen bond N1-H···O4 2.14 Å; hydrogen bond O5-H···O7 1.78 Å; hydrogen bond N8-H···N1 2.12 Å	0.34
3	H11-N1-C2-C3 -111°; N1-C2-C3-O4 175°; C2-C3-O5-H14 1°; N1-C2-C6-O7 -13°; C2-C6-N8-C9 174°; hydrogen bond N1-H···O7 2.08 Å; hydrogen bond O5-H···N1 1.87 Å; hydrogen bond N8-H···O4 2.06 Å	0.50
4	H11-N1-C2-C3 109°; N1-C2-C3-O4 -178°; C2-C3-O5-H14 0°; N1-C2-C6-O7 18°; C2-C6-N8-C9 10°; hydrogen bond N1-H···O7 2.11 Å; hydrogen bond O5-H···N1 1.84 Å	15.87

## NC(=O)c1cc(C2CC2)ccn1

conformer	shape	ΔE (kJ/mol)
1	H13-N1-C2-O3 -1°; N1-C2-C4-C5 180°; C5-C6-C7-C8 35°	0.00
2	H13-N1-C2-O3 -180°; N1-C2-C4-C5 180°; C5-C6-C7-C8 -145°	1.36
3	H13-N1-C2-O3 0°; N1-C2-C4-C5 180°; C5-C6-C7-C8 -74°	8.13

## C[C@H](C#N)OC(F)(F)F

conformer	shape	ΔE (kJ/mol)
1	C1-C2-O5-C6 -151°; C2-O5-C6-F7 -57°	0.00
2	C1-C2-O5-C6 49°; C2-O5-C6-F7 -78°	9.02
3	C1-C2-O5-C6 87°; C2-O5-C6-F7 79°	12.21

## CP(C)C[Si](C)(C)[C@H]1O[C@H]1N

conformer	shape	ΔE (kJ/mol)
1	C1-P2-C4-Si5 -174°; P2-C4-Si5-C6 -46°; C4-Si5-C8-O9 -176°; O9-C10-N11-H28 -84°	0.00
2	C1-P2-C4-Si5 78°; P2-C4-Si5-C6 172°; C4-Si5-C8-O9 89°; O9-C10-N11-H28 -85°	0.94
3	C1-P2-C4-Si5 89°; P2-C4-Si5-C6 -170°; C4-Si5-C8-O9 71°; O9-C10-N11-H28 -84°	3.40
4	C1-P2-C4-Si5 81°; P2-C4-Si5-C6 -177°; C4-Si5-C8-O9 -143°; O9-C10-N11-H28 -85°	3.45
5	C1-P2-C4-Si5 -172°; P2-C4-Si5-C6 64°; C4-Si5-C8-O9 -162°; O9-C10-N11-H28 35°	3.87

## CP(C)C[Si](C)(C)[C@H]1O[C@@H]1N

conformer	shape	ΔE (kJ/mol)
1	C1-P2-C4-Si5 169°; P2-C4-Si5-C6 167°; C4-Si5-C8-O9 64°; O9-C10-N11-H28 -41°	0.00
2	C1-P2-C4-Si5 -171°; P2-C4-Si5-C6 -173°; C4-Si5-C8-O9 65°; O9-C10-N11-H28 -41°	1.96
3	C1-P2-C4-Si5 177°; P2-C4-Si5-C6 41°; C4-Si5-C8-O9 -38°; O9-C10-N11-H28 -39°	2.13
4	C1-P2-C4-Si5 172°; P2-C4-Si5-C6 53°; C4-Si5-C8-O9 -170°; O9-C10-N11-H28 -42°	2.75
5	C1-P2-C4-Si5 -172°; P2-C4-Si5-C6 -51°; C4-Si5-C8-O9 67°; O9-C10-N11-H28 -40°	2.88